# Computed conformers (gas phase, atoms numbered as in the SMILES, hydrogens last, ±0.004 eV)

## O=CC[C@H](CO)Cc1ccc([N+](=O)[O-])cc1

conformer	shape	ΔE (eV)
1	O1-C2-C3-C4 5°; C2-C3-C4-C5 -163°; C3-C4-C5-O6 -62°; C4-C5-O6-H23 -180°; C3-C4-C7-C8 -172°	0.000
2	O1-C2-C3-C4 -1°; C2-C3-C4-C5 -84°; C3-C4-C5-O6 48°; C4-C5-O6-H23 45°; C3-C4-C7-C8 -64°; hydrogen bond O6-H···O1 2.18 Å	0.029
3	O1-C2-C3-C4 -16°; C2-C3-C4-C5 68°; C3-C4-C5-O6 -85°; C4-C5-O6-H23 50°; C3-C4-C7-C8 -55°; hydrogen bond O6-H···O1 1.90 Å	0.032
4	O1-C2-C3-C4 -5°; C2-C3-C4-C5 -70°; C3-C4-C5-O6 -61°; C4-C5-O6-H23 176°; C3-C4-C7-C8 -62°	0.033
5	O1-C2-C3-C4 5°; C2-C3-C4-C5 -168°; C3-C4-C5-O6 -177°; C4-C5-O6-H23 -68°; C3-C4-C7-C8 58°	0.040

## O=CC[C@H](CO)c1ccccc1

conformer	shape	ΔE (eV)
1	O1-C2-C3-C4 -3°; C2-C3-C4-C5 -76°; C3-C4-C5-O6 -63°; C4-C5-O6-H19 -66°; C3-C4-C7-C8 -147°	0.000
2	O1-C2-C3-C4 10°; C2-C3-C4-C5 -164°; C3-C4-C5-O6 179°; C4-C5-O6-H19 56°; C3-C4-C7-C8 68°	0.032
3	O1-C2-C3-C4 10°; C2-C3-C4-C5 -161°; C3-C4-C5-O6 59°; C4-C5-O6-H19 69°; C3-C4-C7-C8 65°	0.041
4	O1-C2-C3-C4 -7°; C2-C3-C4-C5 -65°; C3-C4-C5-O6 -50°; C4-C5-O6-H19 178°; C3-C4-C7-C8 -114°	0.055
5	O1-C2-C3-C4 140°; C2-C3-C4-C5 -65°; C3-C4-C5-O6 63°; C4-C5-O6-H19 -164°; C3-C4-C7-C8 -122°	0.076

## O=CC[C@H](COC(F)(F)F)C(F)F

conformer	shape	ΔE (eV)
1	O1-C2-C3-C4 -4°; C2-C3-C4-C5 -69°; C3-C4-C5-O6 -60°; C4-C5-O6-C7 177°; C5-O6-C7-F8 60°	0.000
2	O1-C2-C3-C4 0°; C2-C3-C4-C5 -169°; C3-C4-C5-O6 62°; C4-C5-O6-C7 180°; C5-O6-C7-F8 59°	0.022
3	O1-C2-C3-C4 5°; C2-C3-C4-C5 62°; C3-C4-C5-O6 55°; C4-C5-O6-C7 178°; C5-O6-C7-F8 179°	0.037
4	O1-C2-C3-C4 3°; C2-C3-C4-C5 63°; C3-C4-C5-O6 53°; C4-C5-O6-C7 100°; C5-O6-C7-F8 -177°	0.066
5	O1-C2-C3-C4 1°; C2-C3-C4-C5 -163°; C3-C4-C5-O6 -51°; C4-C5-O6-C7 169°; C5-O6-C7-F8 -63°	0.082

## O=CC[C@H](COC(F)(F)F)c1ccc(F)cc1

conformer	shape	ΔE (eV)
1	O1-C2-C3-C4 -6°; C2-C3-C4-C5 -67°; C3-C4-C5-O6 -56°; C4-C5-O6-C7 -177°; C5-O6-C7-F8 61°	0.000
2	O1-C2-C3-C4 9°; C2-C3-C4-C5 -166°; C3-C4-C5-O6 61°; C4-C5-O6-C7 -176°; C5-O6-C7-F8 61°	0.001
3	O1-C2-C3-C4 -2°; C2-C3-C4-C5 -72°; C3-C4-C5-O6 173°; C4-C5-O6-C7 174°; C5-O6-C7-F8 -62°	0.042
4	O1-C2-C3-C4 7°; C2-C3-C4-C5 -166°; C3-C4-C5-O6 52°; C4-C5-O6-C7 72°; C5-O6-C7-F8 -75°	0.052
5	O1-C2-C3-C4 -132°; C2-C3-C4-C5 -178°; C3-C4-C5-O6 61°; C4-C5-O6-C7 -179°; C5-O6-C7-F8 -60°	0.053

## O=CC[C@H](COc1ccccc1)C(=O)O

conformer	shape	ΔE (eV)
1	O1-C2-C3-C4 0°; C2-C3-C4-C5 -175°; C3-C4-C5-O6 62°; C4-C5-O6-C7 -180°; C5-O6-C7-C8 0°	0.000
2	O1-C2-C3-C4 -8°; C2-C3-C4-C5 -160°; C3-C4-C5-O6 62°; C4-C5-O6-C7 179°; C5-O6-C7-C8 -179°; hydrogen bond O15-H···O1 1.83 Å	0.022
3	O1-C2-C3-C4 -2°; C2-C3-C4-C5 -72°; C3-C4-C5-O6 -179°; C4-C5-O6-C7 -78°; C5-O6-C7-C8 -4°	0.043
4	O1-C2-C3-C4 -25°; C2-C3-C4-C5 -89°; C3-C4-C5-O6 53°; C4-C5-O6-C7 -180°; C5-O6-C7-C8 1°	0.080
5	O1-C2-C3-C4 -3°; C2-C3-C4-C5 -74°; C3-C4-C5-O6 -63°; C4-C5-O6-C7 -108°; C5-O6-C7-C8 -53°	0.090

## O=CC[C@H](COc1ccccc1)C(F)F

conformer	shape	ΔE (eV)
1	O1-C2-C3-C4 -5°; C2-C3-C4-C5 -71°; C3-C4-C5-O6 -61°; C4-C5-O6-C7 178°; C5-O6-C7-C8 -179°	0.000
2	O1-C2-C3-C4 6°; C2-C3-C4-C5 62°; C3-C4-C5-O6 56°; C4-C5-O6-C7 -179°; C5-O6-C7-C8 1°	0.040
3	O1-C2-C3-C4 -82°; C2-C3-C4-C5 54°; C3-C4-C5-O6 171°; C4-C5-O6-C7 179°; C5-O6-C7-C8 -179°	0.094
4	O1-C2-C3-C4 -8°; C2-C3-C4-C5 -69°; C3-C4-C5-O6 -50°; C4-C5-O6-C7 -179°; C5-O6-C7-C8 -5°	0.103
5	O1-C2-C3-C4 142°; C2-C3-C4-C5 -70°; C3-C4-C5-O6 56°; C4-C5-O6-C7 -171°; C5-O6-C7-C8 169°	0.105